# Electron affinities of radicals (calculated, isolated molecules, 298.15 K, ±0.02 eV)

radical,anion,electron affinity (eV)
[NH]CC=CCCN,[NH-]CC=CCCN,1.006
[NH]CCC=CCN,[NH-]CCC=CCN,0.882
[C]#CCCCOOC,[C-]#CCCCOOC,3.116
CCC([CH]C=O)CCCl,CCC([CH-]C=O)CCCl,2.180
CCOCc1nc(C[NH])nc2nnsc12,CCOCc1nc(C[NH-])nc2nnsc12,1.416